## Enthalpies of isomers (calculated, gas phase, 298.15 K)

### C17H20 (±3 kJ/mol)

| isomer | relative enthalpy (kJ/mol) |
| --- | --- |
| C[C@H](CCCc1ccccc1)c1ccccc1 | 10 |
| CCCCc1cccc(Cc2ccccc2)c1 | 7 |
| C#CC[C@H](C=C)C[C@@H](C=C)Cc1ccccc1 | 307 |
| CC(C)(C)c1cccc(Cc2ccccc2)c1 | 0 |

### C11H15ClOS (±1 kJ/mol)

| isomer | relative enthalpy (kJ/mol) |
| --- | --- |
| Sc1cc(C[C@H]2CCCC[C@H]2Cl)co1 | 0 |
| Sc1cc(C[C@H]2CCCC[C@@H]2Cl)co1 | 3 |

### C7H10F2N4OS (±3 kJ/mol)

| isomer | relative enthalpy (kJ/mol) |
| --- | --- |
| CN(CC(=O)NC(F)F)c1nc(N)cs1 | 0 |
| FC(F)[C@H]1NCC[C@@H]1COc1nnns1 | 225 |
| CN(c1nnsn1)[C@]1(F)COC[C@H](F)C1 | 187 |

### C9H10O (±0.8 kJ/mol)

| isomer | relative enthalpy (kJ/mol) |
| --- | --- |
| C#CC/C=C/OCC#CC | 0 |
| C#CC/C=C\OCC#CC | 3 |

### C8H17NO2 (±2 kJ/mol)

| isomer | relative enthalpy (kJ/mol) |
| --- | --- |
| CO[C@H]1CN(C(C)C)CCO1 | 53 |
| CC(C)(C)N1CCO[C@H](O)C1 | 0 |

### C13H20ClNO3 (±1.2 kJ/mol)

| isomer | relative enthalpy (kJ/mol) |
| --- | --- |
| O=C(O)[C@H]1CN[C@@H](O[C@H]2[C@H]3CCC[C@@H]3C[C@@H]2Cl)C1 | 0 |
| O=C(O)[C@H]1CN[C@H](O[C@H]2[C@H]3CCC[C@@H]3C[C@H]2Cl)C1 | 7 |
| O=C(O)[C@H]1CN[C@@H](O[C@H]2[C@H]3CCC[C@@H]3C[C@H]2Cl)C1 | 5 |
| O=C(O)[C@H]1CN[C@H](O[C@H]2[C@@H]3CCC[C@H]3C[C@H]2Cl)C1 | 7 |